Computed isomers (isolated molecules, 298.15 K)

C13H21N3O2 (±1.2 kJ/mol)

isomer: enthalpy above the lowest of these (kJ/mol)
CO[C@H]1CN[C@@H](Oc2cc(C(C)(C)C)cnn2)C1: 0
CO[C@H]1CN[C@H](Oc2cc(C(C)(C)C)cnn2)C1: 0

C7H16B2N2O4 (±1 kJ/mol)

OB(O)[C@]12CCCN[C@@]1(B(O)O)CCN2: 8
OB(O)[C@]12CCCN[C@]1(B(O)O)CCN2: 0

C8H12OSi (±1.9 kJ/mol)

C#CC/C=C\O[C@H]([SiH3])C=C: 455
C#CC/C=C/[C@H]([SiH3])OC=C: 447
C=CO[C@H](C#CC)/C=C/[SiH3]: 428
C=C[C@H]([SiH3])O/C=C\C#CC: 426
C=C[C@H](C#CC)O/C=C/[SiH3]: 417
[SiH3]/C=C/C=C/C=C/[C@H]1CO1: 362
CC(=O)/C=C/C=C/C=C/[SiH3]: 235
[SiH3]COCc1ccccc1: 177
[SiH3]CCOc1ccccc1: 145
[SiH3]OCCc1ccccc1: 30
Cc1ccc(CO[SiH3])cc1: 26
CO[SiH2]c1ccc(C)cc1: 0

C5H8F4O2 (±0.9 kJ/mol)

O[C@H](CF)[C@H](O)CC(F)(F)F: 1
O[C@@H](CC(F)(F)F)[C@H](O)CF: 0

C10H23NSi (±0.9 kJ/mol)

CN[C@H]1CCCC[C@H]1[Si](C)(C)C: 7
CN[C@H]1CCCC[C@@H]1[Si](C)(C)C: 0

C14H12N2O2 (±3 kJ/mol)

N#CC/C=C/C=C/C=C/c1ccc([N+](=O)[O-])cc1: 383
O=[N+]([O-])c1ccc(N2C[C@H]2c2ccccc2)cc1: 347
O=[N+]([O-])c1ccc([C@H]2N[C@@H]2c2ccccc2)cc1: 333
O=[N+]([O-])c1ccc(C/C=C/c2ccncc2)cc1: 301
O=[N+]([O-])c1ccc(/C=N/Cc2ccccc2)cc1: 291
C/C(=C/c1ccc([N+](=O)[O-])cc1)c1ccncc1: 291
O=[N+]([O-])c1ccc(C/N=C/c2ccccc2)cc1: 287
N#C[C@](O)(COc1ccccc1)c1ccncc1: 94
N#C[C@](O)(Cc1ccncc1)Oc1ccccc1: 72
C=C[C@H](OC(=O)CCC#N)c1ccc(C#N)cc1: 68
O=C(/C=C/c1ccncc1)OCc1ccncc1: 51
O=C1OC[C@H](c2ccncc2)[C@H]1c1ccncc1: 0